Relaxed molecules: computed positions (Å); atoms in no particular order

H1: at (-3.277, 0.655, -2.060)
H2: at (2.995, -0.564, 1.035)
C3: at (1.795, 2.557, 0.644)
H4: at (-2.363, -2.074, -0.477)
C5: at (-0.305, -2.079, 0.095)
C6: at (-2.296, 0.263, -2.320)
H7: at (0.590, 0.799, -1.287)
C8: at (0.567, 2.434, 1.271)
H9: at (-1.307, 2.208, -2.133)
H10: at (-0.730, 1.098, 2.315)
O11: at (1.702, -2.184, 2.304)
H12: at (1.761, -2.526, 1.401)
H13: at (-1.415, -1.104, 1.655)
H14: at (0.267, -0.390, -2.565)
H15: at (-0.091, 3.288, 1.336)
H16: at (-0.967, 1.464, -3.706)
C17: at (1.083, 0.105, 1.717)
C18: at (-1.406, -0.272, -1.175)
H19: at (3.632, 1.641, 0.060)
H20: at (-2.404, -0.487, -3.104)
F21: at (2.135, 3.745, 0.116)
C22: at (2.314, 0.272, 1.091)
H23: at (-1.205, -2.320, -1.808)
C24: at (-0.187, 0.343, -1.898)
C25: at (0.223, 1.200, 1.809)
H26: at (-1.608, 0.293, -0.261)
C27: at (0.660, -1.236, 2.292)
O28: at (0.770, -2.523, -0.269)
H29: at (-0.859, -2.732, 2.026)
C30: at (-1.398, -1.768, -0.889)
C31: at (-1.168, 1.264, -2.656)
H32: at (0.383, -1.084, 3.337)
C33: at (2.680, 1.501, 0.549)
C34: at (-0.571, -1.787, 1.558)

SMILES: O=C(CC1CCC1)C[C@@H](O)c1ccc(F)cc1

H1: at (1.211, -3.141, -0.212)
H2: at (-0.720, 3.599, -1.833)
C3: at (1.574, -2.195, 0.189)
H4: at (-1.453, -3.496, 1.322)
H5: at (1.575, 4.156, -2.320)
C6: at (-0.776, -1.469, 0.913)
C7: at (-0.877, 0.747, 0.098)
H8: at (1.253, 2.650, 0.332)
H9: at (2.585, -2.335, 0.564)
H10: at (0.415, -1.055, 3.268)
H11: at (-2.490, -3.970, -0.820)
H12: at (-2.025, -2.286, -1.436)
C13: at (0.674, -1.690, 1.276)
C14: at (0.944, 3.107, -0.602)
H15: at (2.114, -1.629, 2.812)
C16: at (-1.455, -2.749, 0.535)
C17: at (-0.968, 1.582, -1.154)
C18: at (-2.019, -3.014, -0.640)
H19: at (1.605, -1.489, -0.640)
C20: at (1.854, 3.687, -1.384)
H21: at (-1.101, 3.448, -0.118)
H22: at (-1.284, -1.016, 1.764)
H23: at (2.898, 3.714, -1.107)
H24: at (-0.386, 1.099, -1.938)
H25: at (-2.013, 1.553, -1.473)
O26: at (-0.864, -0.565, -0.204)
C27: at (-0.514, 3.022, -0.932)
C28: at (1.089, -1.449, 2.519)
O29: at (-0.847, 1.183, 1.219)

SMILES: C=CCCC(=O)O[C@@H](C=C)C(=C)C

H1: at (0.164, -0.812, -2.069)
H2: at (0.714, 0.770, -1.471)
H3: at (-1.700, -1.343, -0.803)
C4: at (1.812, 0.564, 1.210)
H5: at (1.727, -0.664, -1.263)
H6: at (-1.856, 0.990, -1.146)
N7: at (0.068, -0.630, -0.008)
H8: at (2.184, 0.857, 2.178)
C9: at (0.651, -0.104, 1.130)
H10: at (2.409, 0.803, 0.345)
H11: at (0.086, -0.307, 2.033)
C12: at (-1.385, -0.653, -0.022)
H13: at (-1.789, 1.290, 0.453)
N14: at (-2.073, 0.606, -0.236)
C15: at (0.699, -0.308, -1.267)
H16: at (-1.710, -1.057, 0.936)

SMILES: C=CN(C)CN

C1: at (-0.525, 0.464, 0.107)
H2: at (0.262, 2.386, -0.432)
H3: at (-1.421, -0.053, 0.435)
C4: at (-0.676, 1.919, -0.155)
Si5: at (0.788, -2.016, 0.296)
H6: at (-0.511, -2.511, 0.790)
H7: at (1.163, -2.746, -0.930)
H8: at (-1.134, 2.448, 0.674)
H9: at (1.490, 0.366, -0.391)
C10: at (0.628, -0.200, -0.046)
H11: at (1.831, -2.264, 1.312)
Br12: at (-1.894, 2.208, -1.661)

SMILES: [SiH3]/C=C/CBr